Conformers (calculated, gas phase, atoms numbered as in the SMILES, hydrogens last, ±0.004 eV)

C=C(C)CC[C@@H](Cl)[S@](C)=O:

{"conformer": "1", "shape": "C1-C2-C4-C5 -116°; C2-C4-C5-C6 59°; C4-C5-C6-Cl7 69°; C5-C6-S8-C9 168°", "relative_energy_ev": 0.000}
{"conformer": "2", "shape": "C1-C2-C4-C5 12°; C2-C4-C5-C6 69°; C4-C5-C6-Cl7 72°; C5-C6-S8-C9 169°", "relative_energy_ev": 0.039}
{"conformer": "3", "shape": "C1-C2-C4-C5 -1°; C2-C4-C5-C6 177°; C4-C5-C6-Cl7 67°; C5-C6-S8-C9 168°", "relative_energy_ev": 0.057}
{"conformer": "4", "shape": "C1-C2-C4-C5 -110°; C2-C4-C5-C6 -178°; C4-C5-C6-Cl7 -59°; C5-C6-S8-C9 164°", "relative_energy_ev": 0.063}
{"conformer": "5", "shape": "C1-C2-C4-C5 -113°; C2-C4-C5-C6 178°; C4-C5-C6-Cl7 67°; C5-C6-S8-C9 169°", "relative_energy_ev": 0.065}

C=C(C)CC[C@@H](Cl)SC:

{"conformer": "1", "shape": "C1-C2-C4-C5 -114°; C2-C4-C5-C6 58°; C4-C5-C6-Cl7 63°; C5-C6-S8-C9 174°", "relative_energy_ev": 0.000}
{"conformer": "2", "shape": "C1-C2-C4-C5 114°; C2-C4-C5-C6 -57°; C4-C5-C6-Cl7 170°; C5-C6-S8-C9 172°", "relative_energy_ev": 0.011}
{"conformer": "3", "shape": "C1-C2-C4-C5 -113°; C2-C4-C5-C6 59°; C4-C5-C6-Cl7 64°; C5-C6-S8-C9 -59°", "relative_energy_ev": 0.032}
{"conformer": "4", "shape": "C1-C2-C4-C5 12°; C2-C4-C5-C6 68°; C4-C5-C6-Cl7 65°; C5-C6-S8-C9 174°", "relative_energy_ev": 0.034}
{"conformer": "5", "shape": "C1-C2-C4-C5 2°; C2-C4-C5-C6 176°; C4-C5-C6-Cl7 63°; C5-C6-S8-C9 174°", "relative_energy_ev": 0.041}

C=C(C)CC[C@@H](Cl)[Si](C)(C)C:

{"conformer": "1", "shape": "C1-C2-C4-C5 -113°; C2-C4-C5-C6 60°; C4-C5-C6-Cl7 64°; C5-C6-Si8-C9 -180°", "relative_energy_ev": 0.000}
{"conformer": "2", "shape": "C1-C2-C4-C5 1°; C2-C4-C5-C6 178°; C4-C5-C6-Cl7 64°; C5-C6-Si8-C9 178°", "relative_energy_ev": 0.037}
{"conformer": "3", "shape": "C1-C2-C4-C5 -111°; C2-C4-C5-C6 178°; C4-C5-C6-Cl7 64°; C5-C6-Si8-C9 -61°", "relative_energy_ev": 0.038}
{"conformer": "4", "shape": "C1-C2-C4-C5 15°; C2-C4-C5-C6 68°; C4-C5-C6-Cl7 66°; C5-C6-Si8-C9 61°", "relative_energy_ev": 0.041}
{"conformer": "5", "shape": "C1-C2-C4-C5 75°; C2-C4-C5-C6 58°; C4-C5-C6-Cl7 63°; C5-C6-Si8-C9 -58°", "relative_energy_ev": 0.058}

C=C(C)CC[C@@H](Cl)c1ccc([N+](=O)[O-])cc1:

{"conformer": "1", "shape": "C1-C2-C4-C5 123°; C2-C4-C5-C6 -59°; C4-C5-C6-Cl7 175°; C5-C6-C8-C9 -61°; C10-C11-N12-O13 1°", "relative_energy_ev": 0.000}
{"conformer": "2", "shape": "C1-C2-C4-C5 -111°; C2-C4-C5-C6 61°; C4-C5-C6-Cl7 65°; C5-C6-C8-C9 109°; C10-C11-N12-O13 0°", "relative_energy_ev": 0.014}
{"conformer": "3", "shape": "C1-C2-C4-C5 -16°; C2-C4-C5-C6 -65°; C4-C5-C6-Cl7 180°; C5-C6-C8-C9 -69°; C10-C11-N12-O13 1°", "relative_energy_ev": 0.035}
{"conformer": "4", "shape": "C1-C2-C4-C5 1°; C2-C4-C5-C6 -180°; C4-C5-C6-Cl7 176°; C5-C6-C8-C9 -60°; C10-C11-N12-O13 2°", "relative_energy_ev": 0.049}
{"conformer": "5", "shape": "C1-C2-C4-C5 114°; C2-C4-C5-C6 -179°; C4-C5-C6-Cl7 176°; C5-C6-C8-C9 -63°; C10-C11-N12-O13 1°", "relative_energy_ev": 0.053}

C=C(C)CC[C@@H](Cl)c1cccs1:

{"conformer": "1", "shape": "C1-C2-C4-C5 118°; C2-C4-C5-C6 -60°; C4-C5-C6-Cl7 175°; C5-C6-C8-C9 126°", "relative_energy_ev": 0.000}
{"conformer": "2", "shape": "C1-C2-C4-C5 118°; C2-C4-C5-C6 -61°; C4-C5-C6-Cl7 172°; C5-C6-C8-C9 -51°", "relative_energy_ev": 0.035}
{"conformer": "3", "shape": "C1-C2-C4-C5 -16°; C2-C4-C5-C6 -67°; C4-C5-C6-Cl7 178°; C5-C6-C8-C9 120°", "relative_energy_ev": 0.037}
{"conformer": "4", "shape": "C1-C2-C4-C5 113°; C2-C4-C5-C6 -180°; C4-C5-C6-Cl7 175°; C5-C6-C8-C9 125°", "relative_energy_ev": 0.040}
{"conformer": "5", "shape": "C1-C2-C4-C5 -2°; C2-C4-C5-C6 -178°; C4-C5-C6-Cl7 176°; C5-C6-C8-C9 124°", "relative_energy_ev": 0.040}

C=C(C)CC[C@@H](F)Cl:

{"conformer": "1", "shape": "C1-C2-C4-C5 112°; C2-C4-C5-C6 -59°; C4-C5-C6-F7 175°", "relative_energy_ev": 0.000}
{"conformer": "2", "shape": "C1-C2-C4-C5 1°; C2-C4-C5-C6 179°; C4-C5-C6-F7 62°", "relative_energy_ev": 0.024}
{"conformer": "3", "shape": "C1-C2-C4-C5 2°; C2-C4-C5-C6 177°; C4-C5-C6-F7 -57°", "relative_energy_ev": 0.029}
{"conformer": "4", "shape": "C1-C2-C4-C5 -13°; C2-C4-C5-C6 -68°; C4-C5-C6-F7 176°", "relative_energy_ev": 0.031}
{"conformer": "5", "shape": "C1-C2-C4-C5 75°; C2-C4-C5-C6 57°; C4-C5-C6-F7 60°", "relative_energy_ev": 0.063}

18
C=C(C)CC[C@@H](F)Cl conformer 1, 0.000 eV
C 0.911 -1.837 -0.251
C 0.713 -0.705 0.428
C 0.307 -0.705 1.872
C 0.880 0.640 -0.228
C -0.433 1.410 -0.375
C -1.468 0.668 -1.181
F -2.640 1.372 -1.178
Cl -0.952 0.463 -2.871
H 1.201 -1.821 -1.293
H 0.788 -2.803 0.220
H 1.021 -0.138 2.472
H -0.668 -0.235 2.014
H 0.253 -1.718 2.266
H 1.335 0.515 -1.211
H 1.560 1.250 0.370
H -0.880 1.601 0.602
H -0.258 2.374 -0.851
H -1.669 -0.331 -0.805

18
C=C(C)CC[C@@H](F)Cl conformer 2, 0.024 eV
C 1.801 -0.747 -0.656
C 0.532 -0.537 -1.009
C 0.013 -0.926 -2.361
C -0.493 0.094 -0.106
C 0.016 0.509 1.266
C -1.077 1.150 2.079
F -2.090 0.257 2.295
Cl -0.465 1.685 3.660
H 2.185 -0.475 0.317
H 2.494 -1.208 -1.346
H -0.814 -1.632 -2.268
H -0.372 -0.054 -2.892
H 0.790 -1.384 -2.969
H -1.327 -0.602 0.011
H -0.908 0.967 -0.620
H 0.391 -0.350 1.823
H 0.830 1.227 1.173
H -1.507 2.028 1.603

18
C=C(C)CC[C@@H](F)Cl conformer 3, 0.029 eV
C 1.334 -1.584 0.043
C 1.214 -0.257 0.120
C 2.404 0.633 0.327
C -0.094 0.476 0.004
C -1.318 -0.408 -0.158
C -2.613 0.361 -0.203
F -2.757 1.115 0.929
Cl -2.695 1.452 -1.608
H 0.484 -2.233 -0.108
H 2.303 -2.056 0.128
H 2.507 1.336 -0.501
H 3.324 0.058 0.409
H 2.284 1.226 1.235
H -0.219 1.105 0.889
H -0.028 1.166 -0.841
H -1.252 -1.003 -1.070
H -1.397 -1.100 0.683
H -3.481 -0.287 -0.280

18
C=C(C)CC[C@@H](F)Cl conformer 4, 0.031 eV
C -0.421 -0.804 -1.508
C 0.487 -0.005 -0.944
C 1.336 0.920 -1.764
C 0.778 0.036 0.534
C -0.218 -0.663 1.447
C -1.569 0.005 1.499
F -2.416 -0.749 2.264
Cl -1.464 1.624 2.232
H -1.036 -1.483 -0.934
H -0.566 -0.804 -2.580
H 2.395 0.729 -1.582
H 1.149 1.959 -1.485
H 1.143 0.806 -2.828
H 0.875 1.080 0.842
H 1.765 -0.406 0.692
H -0.383 -1.692 1.125
H 0.170 -0.699 2.465
H -2.025 0.144 0.525